Calculated positions (Å), a relaxed molecule. Atoms in the order of the SMILES, hydrogens last

N1: at (1.508, -1.575, -0.591)
C2: at (2.125, -0.559, -1.439)
C3: at (1.452, 0.782, -1.397)
C4: at (0.268, 1.138, -0.886)
C5: at (-0.745, 0.282, -0.237)
C6: at (-2.121, 0.831, 0.019)
C7: at (-1.178, 0.626, 1.170)
C8: at (-1.415, -0.503, 2.108)
F9: at (-0.195, -1.013, 2.559)
H10: at (2.057, -2.423, -0.628)
H11: at (1.505, -1.272, 0.376)
H12: at (2.106, -0.926, -2.469)
H13: at (3.183, -0.387, -1.201)
H14: at (2.045, 1.573, -1.842)
H15: at (0.013, 2.194, -0.941)
H16: at (-0.676, -0.773, -0.447)
H17: at (-2.320, 1.850, -0.280)
H18: at (-2.958, 0.155, -0.079)
H19: at (-0.740, 1.514, 1.605)
H20: at (-1.939, -1.317, 1.608)
H21: at (-1.975, -0.199, 2.992)

Bonds of each atom but hydrogen, with their lengths:
N1: C2 1.460, H10 1.011, H11 1.013
C2: N1 1.460, C3 1.501, H12 1.094, H13 1.098
C3: C2 1.501, C4 1.338, H14 1.084
C4: C3 1.338, C5 1.477, H15 1.088
C5: C4 1.477, C6 1.503, C7 1.512, H16 1.078
C6: C5 1.503, C7 1.502, H17 1.080, H18 1.080
C7: C5 1.512, C6 1.502, C8 1.487, H19 1.081
C8: C7 1.487, F9 1.397, H20 1.090, H21 1.090
F9: C8 1.397

Double bond: C3=C4

C3=C4 Z: C2 and C5 on the same side

SMILES: NC/C=C\[C@@H]1C[C@H]1CF